Computed geometry and vibrations (isolated molecules, Å, at the energy minimum)

CC(=O)[C@H]1C[C@@]2(C(F)F)CCCC[C@H]2CCS1, C13H20F2OS:

Frequencies (harmonic, cm-1): 47, 53, 70, 88, 114, 117, 144, 163, 189, 205, 245, 253, 259, 284, 329, 333, 345, 398, 408, 447, 475, 495, 520, 537, 552, 581, 613, 666, 690, 733, 775, 812, 821, 860, 886, 906, 918, 932, 940, 965, 994, 1003, 1022, 1041, 1060, 1063, 1080, 1086, 1107, 1126, 1142, 1157, 1167, 1178, 1193, 1201, 1224, 1238, 1273, 1283, 1300, 1315, 1322, 1326, 1338, 1360, 1369, 1386, 1387, 1392, 1399, 1401, 1406, 1410, 1435, 1470, 1475, 1482, 1485, 1488, 1499, 1503, 1506, 1518, 1774, 3023, 3026, 3029, 3031, 3036, 3038, 3040, 3044, 3063, 3071, 3080, 3082, 3084, 3086, 3094, 3095, 3106, 3119, 3129, 3167
Zero-point energy: 198.7 kcal/mol
Entropy at 298.15 K (vibrations below 60 cm^-1 counted as 60): 541.7 J/(mol K)
Rotational constants (GHz): 0.631, 0.346, 0.270

37
CC(=O)[C@H]1C[C@@]2(C(F)F)CCCC[C@H]2CCS1
H 1.61 0.17 0.07
H -1.71 0.08 -1.80
C 0.27 -2.06 -0.01
O -2.31 -0.05 3.34
H 2.38 0.51 -2.25
H 0.20 0.65 -3.43
H 0.27 1.33 4.47
H 1.05 2.18 -1.65
H -1.93 0.49 0.39
C 1.59 -0.21 -2.02
C 0.74 2.53 0.42
H 2.08 -1.17 -1.86
H 1.75 2.32 0.80
C -1.22 -0.88 -1.61
C -0.49 -1.31 -2.88
C -0.46 0.51 1.93
H 0.69 3.60 0.21
H 1.17 -0.65 -4.09
H 0.58 0.19 2.03
F 0.98 -1.98 1.16
C -1.14 0.26 3.28
H 0.45 -0.42 4.50
H -1.73 -1.04 1.18
S -0.45 2.33 1.76
H -1.21 -1.36 -3.70
C -0.30 -0.69 -0.38
H -0.89 0.34 5.39
H -0.58 1.83 -1.12
C 0.63 -0.33 -3.20
H -0.09 -2.32 -2.77
H -2.01 -1.58 -1.35
F -0.73 -2.96 0.22
C -0.28 0.39 4.50
H 0.92 -2.49 -0.75
C -1.18 -0.19 0.78
C 0.47 1.72 -0.84
C 0.88 0.24 -0.73

CC(=O)[C@H]1C[C@@]2(C(F)F)CCCC[C@@H]2CCS1, C13H20F2OS:

Frequencies (harmonic, cm-1): 46, 49, 67, 106, 115, 117, 139, 171, 184, 203, 218, 245, 264, 288, 302, 322, 338, 372, 403, 465, 479, 514, 520, 526, 547, 590, 609, 615, 692, 724, 761, 790, 821, 874, 882, 895, 917, 932, 969, 980, 983, 1000, 1014, 1043, 1065, 1078, 1089, 1107, 1123, 1134, 1150, 1157, 1177, 1182, 1186, 1222, 1231, 1246, 1266, 1291, 1304, 1311, 1321, 1343, 1363, 1371, 1379, 1387, 1392, 1392, 1397, 1403, 1406, 1416, 1447, 1470, 1473, 1474, 1487, 1487, 1493, 1499, 1500, 1514, 1772, 3007, 3022, 3024, 3028, 3028, 3035, 3042, 3044, 3063, 3068, 3073, 3078, 3078, 3083, 3094, 3102, 3107, 3120, 3126, 3167
Zero-point energy: 198.7 kcal/mol
Entropy at 298.15 K (vibrations below 60 cm^-1 counted as 60): 542.9 J/(mol K)
Rotational constants (GHz): 0.649, 0.318, 0.287

37
CC(=O)[C@H]1C[C@@]2(C(F)F)CCCC[C@@H]2CCS1
H 1.46 1.20 0.56
C -0.87 0.55 -0.92
C -0.76 -0.56 -1.99
C 1.96 -0.79 0.07
C 0.53 -1.37 -2.17
H 1.63 -1.82 0.21
O 3.83 0.35 1.03
H -0.96 -0.04 -2.93
C 1.07 0.21 0.79
F -0.83 -1.20 2.39
H -2.51 1.30 -2.06
C -0.45 0.25 0.55
H 5.28 -1.69 0.62
H -2.07 3.08 -0.40
H 0.63 -1.65 -3.22
H 1.23 0.07 1.86
H -0.29 2.30 1.16
H -3.71 2.49 -0.25
C 4.24 -1.92 0.43
H 3.90 -2.65 1.17
H 0.50 -2.29 -1.60
C -1.14 -1.00 1.08
C -0.91 1.44 1.45
H -2.56 2.69 1.99
H -3.03 1.04 1.65
H -1.57 -1.27 -1.85
H -0.65 1.21 2.48
C -2.37 1.85 1.33
H 4.12 -2.36 -0.56
H -2.22 -0.96 1.00
C -2.67 2.21 -0.12
F -0.73 -2.12 0.43
C -2.32 1.04 -1.02
C 3.40 -0.68 0.56
H -3.00 0.21 -0.80
H -0.21 1.37 -1.22
S 2.06 -0.53 -1.73

CC(=O)[C@H]1C[C@]2(/C=N/O)CCCC[C@@H](C#N)[C@@H]2S[C@H]1N, C14H21N3O2S:

Frequencies (harmonic, cm-1): 33, 48, 62, 70, 99, 113, 126, 139, 156, 160, 175, 198, 216, 238, 256, 270, 304, 315, 328, 341, 344, 355, 367, 382, 404, 409, 428, 439, 497, 519, 547, 551, 572, 631, 650, 672, 736, 761, 805, 830, 840, 863, 878, 898, 922, 930, 956, 963, 972, 976, 1001, 1002, 1015, 1049, 1064, 1074, 1086, 1099, 1127, 1147, 1170, 1172, 1204, 1212, 1222, 1245, 1258, 1272, 1288, 1299, 1302, 1310, 1330, 1339, 1353, 1360, 1371, 1379, 1386, 1393, 1401, 1406, 1410, 1421, 1442, 1475, 1477, 1482, 1492, 1496, 1500, 1510, 1639, 1693, 1759, 2285, 3016, 3026, 3031, 3036, 3037, 3043, 3044, 3046, 3047, 3060, 3077, 3083, 3092, 3094, 3098, 3099, 3119, 3162, 3496, 3586, 3842
Zero-point energy: 216.3 kcal/mol
Entropy at 298.15 K (vibrations below 60 cm^-1 counted as 60): 605.0 J/(mol K)
Rotational constants (GHz): 0.436, 0.246, 0.213

41
CC(=O)[C@H]1C[C@]2(/C=N/O)CCCC[C@@H](C#N)[C@@H]2S[C@H]1N
C -1.08 1.17 -0.38
C -0.62 -0.71 2.02
C -0.39 0.58 4.24
S -1.08 -2.06 -0.33
H 1.42 -0.27 1.51
H 0.44 1.16 1.82
H -1.51 -2.66 1.88
H -1.05 2.04 0.29
H -1.60 -0.26 1.87
C -1.45 1.67 -1.77
C 0.30 -0.99 -0.85
C 0.42 -1.07 -2.39
N 2.94 -1.50 -3.01
H -0.61 0.42 5.29
C -0.09 0.11 -3.23
H -1.89 0.53 -0.03
C 1.45 1.18 -0.61
H 0.62 0.94 -3.16
C -0.42 -0.74 3.53
C 0.23 0.40 -0.18
H -2.43 2.13 -1.70
H -2.11 -0.24 -2.55
H -1.94 1.03 -3.75
C 0.43 0.18 1.35
H -0.13 -1.96 -2.71
H 2.39 0.65 -0.76
C -0.67 -2.13 1.43
H -0.76 2.46 -2.08
H 2.51 3.90 -1.11
H 0.74 -2.97 2.60
H 0.61 1.01 4.16
N 1.41 2.45 -0.72
H 0.59 -3.69 1.13
H 1.18 -1.48 -0.43
N 0.61 -2.80 1.61
H -1.08 1.29 3.81
O 2.67 2.96 -1.04
C 1.83 -1.32 -2.75
O -0.31 -1.79 4.14
H -0.07 -0.22 -4.27
C -1.48 0.60 -2.86

CC(=O)[C@H]1C[C@@]2(/C=N/O)CCCC[C@@H](C#N)[C@H]2S[C@@H]1N, C14H21N3O2S:

Frequencies (harmonic, cm-1): 40, 57, 62, 72, 87, 96, 124, 125, 147, 161, 164, 198, 220, 229, 250, 264, 291, 303, 315, 331, 342, 348, 354, 378, 410, 427, 458, 462, 486, 504, 539, 558, 585, 612, 616, 704, 735, 774, 776, 817, 822, 867, 870, 891, 898, 902, 938, 954, 970, 982, 999, 1013, 1030, 1031, 1056, 1092, 1100, 1116, 1128, 1137, 1163, 1183, 1203, 1212, 1229, 1237, 1259, 1268, 1274, 1286, 1298, 1303, 1315, 1325, 1351, 1370, 1375, 1385, 1393, 1395, 1398, 1408, 1418, 1424, 1444, 1478, 1487, 1489, 1490, 1495, 1501, 1509, 1661, 1699, 1768, 2283, 3023, 3030, 3032, 3035, 3036, 3042, 3058, 3061, 3064, 3077, 3079, 3081, 3086, 3087, 3095, 3111, 3117, 3161, 3500, 3592, 3840
Zero-point energy: 216.2 kcal/mol
Entropy at 298.15 K (vibrations below 60 cm^-1 counted as 60): 610.0 J/(mol K)
Rotational constants (GHz): 0.402, 0.280, 0.226

41
CC(=O)[C@H]1C[C@@]2(/C=N/O)CCCC[C@@H](C#N)[C@H]2S[C@@H]1N
H 3.02 -0.59 -3.83
H 0.09 -1.93 -1.88
H 0.05 -0.38 2.96
C 1.57 2.71 0.68
N 1.93 -0.15 -2.40
C -1.30 0.74 1.90
C 0.73 0.45 -0.38
H -0.32 -4.05 -0.73
C -3.33 -1.62 -1.43
H -3.47 -2.49 -0.80
H 1.79 3.70 0.28
H -0.06 3.32 1.93
C 0.94 2.87 2.05
H -1.61 -1.83 0.65
S 0.77 -2.00 0.95
C 0.65 1.99 -0.32
H 0.30 1.82 3.81
N -2.41 0.99 1.68
H -1.40 0.41 -0.62
O -1.91 -1.97 -3.31
H -0.38 2.28 -0.09
H -0.50 0.44 -2.13
H 2.54 2.20 0.76
O 3.21 -0.40 -2.91
H 1.81 1.24 3.14
H -3.37 -0.74 -0.79
C 0.10 0.41 2.21
C -0.74 -1.52 -1.30
C -0.53 -0.01 -1.13
N -1.05 -3.64 -0.16
C -0.81 -2.23 0.04
C 0.89 -0.19 1.02
H 2.94 0.06 -0.63
C -2.00 -1.74 -2.12
H 1.94 -0.05 1.32
C 0.82 1.60 2.88
H -4.12 -1.58 -2.17
H 0.85 2.35 -1.33
C 1.98 0.08 -1.15
H -1.09 -4.14 0.71
H 1.52 3.59 2.64